**Enthalpies of isomers of C12H11ClN4O, calculated (gas phase, 298.15 K, ±0.03 eV)**

isomer: ΔH relative to the lowest isomer listed (eV)
N[C@H](Cl)c1cc(C(=O)Nc2ccccc2)ncn1: 0.000
CN(c1ccccc1C(N)=O)c1ncncc1Cl: 0.379
OCCc1cnnc(/N=N/c2ccc(Cl)cc2)c1: 3.219
COc1ccccc1/N=N/c1nnc(C)cc1Cl: 3.680